Calculated enthalpies of homolysis (gas phase, 298.15 K, ±2 kJ/mol):

**CSCCC(C)C(C)(C)C**

{"bond": "C-S", "radicals_formed": "C[S] + [CH2]CC(C)C(C)(C)C", "enthalpy_of_homolysis_kj_per_mol": 304}
{"bond": "C-S", "radicals_formed": "methyl radical, [CH3] + CC(CC[S])C(C)(C)C", "enthalpy_of_homolysis_kj_per_mol": 307}
{"bond": "C-C", "radicals_formed": "[CH2]SC + [CH2]C(C)C(C)(C)C", "enthalpy_of_homolysis_kj_per_mol": 338}
{"bond": "C-C", "radicals_formed": "C[CH]CCSC + tert-butyl radical, C[C](C)C", "enthalpy_of_homolysis_kj_per_mol": 345}
{"bond": "C-C", "radicals_formed": "CSCCC(C)[C](C)C + methyl radical, [CH3]", "enthalpy_of_homolysis_kj_per_mol": 356}
{"bond": "C-C", "radicals_formed": "[CH2]CSC + C[CH]C(C)(C)C", "enthalpy_of_homolysis_kj_per_mol": 356}
{"bond": "C-C", "radicals_formed": "CSCC[CH]C(C)(C)C + methyl radical, [CH3]", "enthalpy_of_homolysis_kj_per_mol": 361}
{"bond": "C-H", "radicals_formed": "CS[CH]CC(C)C(C)(C)C + hydrogen atom, [H]", "enthalpy_of_homolysis_kj_per_mol": 387}
{"bond": "C-H", "radicals_formed": "[CH2]SCCC(C)C(C)(C)C + hydrogen atom, [H]", "enthalpy_of_homolysis_kj_per_mol": 390}
{"bond": "C-H", "radicals_formed": "CSC[CH]C(C)C(C)(C)C + hydrogen atom, [H]", "enthalpy_of_homolysis_kj_per_mol": 404}
{"bond": "C-H", "radicals_formed": "CSCC[C](C)C(C)(C)C + hydrogen atom, [H]", "enthalpy_of_homolysis_kj_per_mol": 404}
{"bond": "C-H", "radicals_formed": "[CH2]C(CCSC)C(C)(C)C + hydrogen atom, [H]", "enthalpy_of_homolysis_kj_per_mol": 420}
{"bond": "C-H", "radicals_formed": "[CH2]C(C)(C)C(C)CCSC + hydrogen atom, [H]", "enthalpy_of_homolysis_kj_per_mol": 423}

**C=CN1CCC(OC(C)=O)CC1**

{"bond": "C-O", "radicals_formed": "C=CN1CC[CH]CC1 + CC([O])=O", "enthalpy_of_homolysis_kj_per_mol": 380}
{"bond": "C-H", "radicals_formed": "C=CN1[CH]CC(OC(C)=O)CC1 + hydrogen atom, [H]", "enthalpy_of_homolysis_kj_per_mol": 381}
{"bond": "C-C", "radicals_formed": "C=CN1CCC(O[C]=O)CC1 + methyl radical, [CH3]", "enthalpy_of_homolysis_kj_per_mol": 393}
{"bond": "C-N", "radicals_formed": "vinyl radical, [CH]=C + CC(=O)OC1CC[N]CC1", "enthalpy_of_homolysis_kj_per_mol": 406}
{"bond": "C-H", "radicals_formed": "[CH2]C(=O)OC1CCN(C=C)CC1 + hydrogen atom, [H]", "enthalpy_of_homolysis_kj_per_mol": 412}
{"bond": "C-H", "radicals_formed": "C=CN1CC[C](OC(C)=O)CC1 + hydrogen atom, [H]", "enthalpy_of_homolysis_kj_per_mol": 418}
{"bond": "C-O", "radicals_formed": "C=CN1CCC([O])CC1 + acetyl radical, C[C]=O", "enthalpy_of_homolysis_kj_per_mol": 422}
{"bond": "C-H", "radicals_formed": "C=CN1C[CH]C(OC(C)=O)CC1 + hydrogen atom, [H]", "enthalpy_of_homolysis_kj_per_mol": 424}
{"bond": "C-H", "radicals_formed": "C=[C]N1CCC(OC(C)=O)CC1 + hydrogen atom, [H]", "enthalpy_of_homolysis_kj_per_mol": 448}
{"bond": "C-H", "radicals_formed": "[CH]=CN1CCC(OC(C)=O)CC1 + hydrogen atom, [H]", "enthalpy_of_homolysis_kj_per_mol": 475}

**O=C(NC1CCNCOC1)c1cnccn1**

{"bond": "C-H", "radicals_formed": "O=C(NC1C[CH]NCOC1)c1cnccn1 + hydrogen atom, [H]", "enthalpy_of_homolysis_kj_per_mol": 376}
{"bond": "C-H", "radicals_formed": "O=C(N[C]1CCNCOC1)c1cnccn1 + hydrogen atom, [H]", "enthalpy_of_homolysis_kj_per_mol": 382}
{"bond": "C-H", "radicals_formed": "O=C(NC1CCN[CH]OC1)c1cnccn1 + hydrogen atom, [H]", "enthalpy_of_homolysis_kj_per_mol": 395}
{"bond": "N-H", "radicals_formed": "O=C(NC1CC[N]COC1)c1cnccn1 + hydrogen atom, [H]", "enthalpy_of_homolysis_kj_per_mol": 395}
{"bond": "C-H", "radicals_formed": "O=C(NC1[CH]OCNCC1)c1cnccn1 + hydrogen atom, [H]", "enthalpy_of_homolysis_kj_per_mol": 399}
{"bond": "C-H", "radicals_formed": "O=C(NC1[CH]CNCOC1)c1cnccn1 + hydrogen atom, [H]", "enthalpy_of_homolysis_kj_per_mol": 410}
{"bond": "C-N", "radicals_formed": "[NH]C(=O)c1cnccn1 + [CH]1CCNCOC1", "enthalpy_of_homolysis_kj_per_mol": 416}
{"bond": "C-C", "radicals_formed": "O=[C]NC1CCNCOC1 + [c]1cnccn1", "enthalpy_of_homolysis_kj_per_mol": 418}
{"bond": "C-N", "radicals_formed": "O=[C]c1cnccn1 + [NH]C1CCNCOC1", "enthalpy_of_homolysis_kj_per_mol": 436}
{"bond": "C-H", "radicals_formed": "O=C(NC1CCNCOC1)c1cn[c]cn1 + hydrogen atom, [H]", "enthalpy_of_homolysis_kj_per_mol": 445}
{"bond": "C-H", "radicals_formed": "O=C(NC1CCNCOC1)c1cnc[c]n1 + hydrogen atom, [H]", "enthalpy_of_homolysis_kj_per_mol": 453}
{"bond": "C-H", "radicals_formed": "O=C(NC1CCNCOC1)c1[c]nccn1 + hydrogen atom, [H]", "enthalpy_of_homolysis_kj_per_mol": 459}
{"bond": "N-H", "radicals_formed": "O=C([N]C1CCNCOC1)c1cnccn1 + hydrogen atom, [H]", "enthalpy_of_homolysis_kj_per_mol": 470}

**c1ccc(OCC2CCNSCC2)cc1**

{"bond": "C-O", "radicals_formed": "phenoxy radical, [O]c1ccccc1 + [CH2]C1CCNSCC1", "enthalpy_of_homolysis_kj_per_mol": 277}
{"bond": "N-H", "radicals_formed": "c1ccc(OCC2CC[N]SCC2)cc1 + hydrogen atom, [H]", "enthalpy_of_homolysis_kj_per_mol": 345}
{"bond": "C-C", "radicals_formed": "[CH2]Oc1ccccc1 + [CH]1CCNSCC1", "enthalpy_of_homolysis_kj_per_mol": 353}
{"bond": "C-H", "radicals_formed": "[CH]1CC(COc2ccccc2)CCNS1 + hydrogen atom, [H]", "enthalpy_of_homolysis_kj_per_mol": 372}
{"bond": "C-H", "radicals_formed": "[CH]1CC(COc2ccccc2)CCSN1 + hydrogen atom, [H]", "enthalpy_of_homolysis_kj_per_mol": 375}
{"bond": "C-H", "radicals_formed": "c1ccc(OC[C]2CCNSCC2)cc1 + hydrogen atom, [H]", "enthalpy_of_homolysis_kj_per_mol": 392}
{"bond": "C-H", "radicals_formed": "[CH](Oc1ccccc1)C1CCNSCC1 + hydrogen atom, [H]", "enthalpy_of_homolysis_kj_per_mol": 396}
{"bond": "C-H", "radicals_formed": "[CH]1CSNCCC1COc1ccccc1 + hydrogen atom, [H]", "enthalpy_of_homolysis_kj_per_mol": 397}
{"bond": "C-H", "radicals_formed": "[CH]1CNSCCC1COc1ccccc1 + hydrogen atom, [H]", "enthalpy_of_homolysis_kj_per_mol": 403}
{"bond": "C-O", "radicals_formed": "phenyl radical, [c]1ccccc1 + [O]CC1CCNSCC1", "enthalpy_of_homolysis_kj_per_mol": 417}
{"bond": "C-H", "radicals_formed": "[c]1cccc(OCC2CCNSCC2)c1 + hydrogen atom, [H]", "enthalpy_of_homolysis_kj_per_mol": 466}
{"bond": "C-H", "radicals_formed": "[c]1ccccc1OCC1CCNSCC1 + hydrogen atom, [H]", "enthalpy_of_homolysis_kj_per_mol": 467}
{"bond": "C-H", "radicals_formed": "[c]1ccc(OCC2CCNSCC2)cc1 + hydrogen atom, [H]", "enthalpy_of_homolysis_kj_per_mol": 476}